# Calculated heats of reaction (gas phase, 298.15 K, ±0.7 kcal/mol)

reaction	type	ΔH (kcal/mol)	Gibbs energy of reaction (kcal/mol)
C=CCCC(C=C)C(=O)O → C=CCCCC=C + O=C=O	loss of carbon dioxide	-6.4	-16.9
C=CCCC(C=C)C(=O)O + C → C=CC + C=CCCCC(=O)O	exchange of groups with methane	2.4	0.2
C=CCCC(C=C)C(=O)O + BrBr → C=CCCC(C(=O)O)C(Br)CBr	addition of bromine to the C=C bond	-27.3	-15.2
C=CCCC(C=C)C(=O)O + O → C=CCCC(CCO)C(=O)O	addition of water to the C=C bond	-9.4	2.3
C=CCCC(C=C)C(=O)O + CN → C=CCCC(C=C)C(=O)NC + O	condensation of the acid with methylamine	-7.0	-6.1
C=CCCC(C=C)C(=O)O + C → C=CC + C=CC(CC)C(=O)O	exchange of groups with methane	2.7	0.4
C=CCCC(C=C)C(=O)O + Br → C=CC(CCCCBr)C(=O)O	addition of hydrogen bromide to the C=C bond	-16.7	-5.7
C=CCCC(C=C)C(=O)O + Br → C=CC(CCC(C)Br)C(=O)O	addition of hydrogen bromide to the C=C bond	-20.1	-8.9
C=CCCC(C=C)C(=O)OC + Cl → C=CCCC(C(=O)OC)C(C)Cl	addition of hydrogen chloride to the C=C bond	-16.9	-6.0
C=CCCC(C=C)C(=O)OC + [H][H] → C=CC(CCCC)C(=O)OC	hydrogenation of the C=C bond	-29.2	-21.2
C=CCCC(C=C)C(=O)OC + ClCl → C=CCCC(C=C)C(=O)OCCl + Cl	chlorination of a saturated carbon	-27.4	-26.7
C=CCCC(C=C)C(=O)OC + O → C=CCCC(C=C)C(=O)O + CO	hydrolysis of the C(=O)-O bond	5.2	4.0
C=CCCC(C=C)C(=O)OC + BrBr → C=CC(CCC(Br)CBr)C(=O)OC	addition of bromine to the C=C bond	-29.7	-17.5
C=CCCC(C=C)C(=O)OC + C=CC=C → C=CCCC(C(=O)OC)C1CC=CCC1	Diels-Alder reaction with 1,3-butadiene	-39.4	-24.3
C=CCCC(C=C)C(=O)OC + Br → C=CCCC(C(=O)OC)C(C)Br	addition of hydrogen bromide to the C=C bond	-19.0	-7.7
C=CCCC(C=C)C(=O)OC + C → C=CC(C)C(=O)OC + C=CCC	exchange of groups with methane	3.7	1.5